**Geometry (calculated, isolated molecules, Å, at the energy minimum)**

**FC(F)(F)/C=C/C=N/Cl, C4H3ClF3N**

Rotational constants (GHz): 4.975, 0.406, 0.402

12
C4H3ClF3N
C 0.1489 -0.4298 1.6607
N 0.0245 0.2081 2.7644
F 0.9340 0.3819 -2.8159
H 0.4039 -1.4860 1.6136
H -0.3118 1.3568 0.5125
H 0.2963 -1.3318 -0.8689
Cl 0.2999 -0.7792 4.1472
C -0.0620 0.3088 0.4261
C -0.1623 0.4411 -2.0505
F -1.1587 -0.1129 -2.7520
F -0.4610 1.7274 -1.8734
C 0.0484 -0.2843 -0.7639

**FC(F)(F)/C=C/C=N\Cl, C4H3ClF3N**

Rotational constants (GHz): 3.414, 0.525, 0.494

12
C4H3ClF3N
H -0.1463 -1.1005 1.3233
H 1.4337 -1.8679 -0.3443
C 1.2509 -0.9827 -0.9473
N 1.9406 -0.9690 -2.0279
F -0.9173 1.1707 2.4963
Cl 1.6992 0.4128 -3.0391
C -1.3167 0.7379 1.2951
C -0.3250 -0.2195 0.7214
F -1.5064 1.8064 0.5231
C 0.2938 -0.0100 -0.4422
H 0.0974 0.8771 -1.0246
F -2.5038 0.1449 1.4662

**FC(F)(F)/C=C\C=N\Cl, C4H3ClF3N**

Rotational constants (GHz): 3.472, 0.567, 0.533

12
C4H3ClF3N
F -0.6203 2.8716 -0.4863
C -0.1537 1.6229 -0.5113
C -0.7685 0.8075 0.5858
Cl 1.7112 -3.3527 -0.6257
C -0.4912 -0.4828 0.7991
F -0.4190 1.1196 -1.7248
H -0.9821 -1.0058 1.6081
H -1.4728 1.3366 1.2092
C 0.4447 -1.2746 0.0127
N 0.5813 -2.5027 0.3553
F 1.1808 1.6909 -0.4079
H 0.9896 -0.8305 -0.8141

**FC(F)(F)/N=C\C=C\Br, C4H3BrF3N**

Rotational constants (GHz): 3.600, 0.361, 0.349

12
C4H3BrF3N
H 1.3428 -0.7105 1.2794
H -1.0394 -0.2986 -0.7045
N 1.1099 1.1040 0.4691
C 0.7374 -0.1124 0.6029
F -0.9109 2.0803 -0.0053
F 0.9023 3.1560 -0.4118
C -0.3828 -0.8106 -0.0184
C -0.5728 -2.0969 0.2894
Br -1.9663 -3.1168 -0.4168
C 0.3655 1.9457 -0.3955
H 0.0644 -2.6401 0.9721
F 0.3496 1.4999 -1.6606

**FC(F)(F)/N=C/C=C/c1ccncc1, C9H7F3N2**

Rotational constants (GHz): 2.743, 0.199, 0.192

21
C9H7F3N2
C -1.0378 1.1429 2.2878
C -2.1681 0.7323 0.2329
C -0.9882 0.6682 0.9780
F 3.6767 -1.2785 -3.6943
H -0.3366 -0.5106 -1.4844
N -3.3627 1.7047 2.0816
C 1.7585 -0.9171 -1.1440
C -2.2338 1.6431 2.7884
F 4.1543 -1.7680 -1.6581
C 0.4566 -0.4148 -0.7559
H -0.1554 1.1210 2.9129
H -2.2864 2.0109 3.8047
C -3.3093 1.2521 0.8236
N 1.9309 -1.4428 -2.2954
H -4.2316 1.3102 0.2608
H 1.1159 0.1831 1.1325
C 3.2249 -1.9167 -2.6183
F 3.1655 -3.2153 -2.8996
H 2.5670 -0.8267 -0.4187
H -2.2085 0.3900 -0.7909
C 0.2682 0.1320 0.4565

**FC(F)(F)/N=C\C=C\c1ccncc1, C9H7F3N2**

Rotational constants (GHz): 2.119, 0.258, 0.240

21
C9H7F3N2
C -0.8497 -1.0324 -0.3042
H 1.1302 -3.7549 -0.6399
C 0.1944 1.1715 0.2569
H -1.0326 2.9343 0.4515
C -0.8715 0.4016 -0.0219
F 2.9527 4.1876 1.1896
H -2.9485 -3.5847 -1.0498
C 0.2345 -3.1487 -0.6149
C 2.2195 3.1257 0.8914
C 0.3204 -1.7952 -0.3292
C -2.0469 -1.6957 -0.5685
H 1.2866 -1.3535 -0.1338
F 2.6995 2.6215 -0.2565
H -1.8503 0.8703 -0.0470
H 1.1914 0.7607 0.2976
C -2.0263 -3.0577 -0.8434
F 2.4401 2.2098 1.8478
C -0.0027 2.5905 0.5114
N -0.9118 -3.7891 -0.8716
N 0.8561 3.4966 0.7961
H -2.9852 -1.1582 -0.5617